Reaction enthalpies from bond strengths (calculated, isolated molecules, 298.15 K, bond dissociation enthalpies in kJ/mol, ±2 kJ/mol):

CC(=O)Nc1nc(C2CC2)co1 + C → CNC(C)=O + c1nc(C2CC2)co1
Broken: N-C in CC(=O)Nc1nc(C2CC2)co1 493.6, C-H in C 438.0
Formed: N-C in CNC(C)=O 394.4, C-H in c1nc(C2CC2)co1 489.5
ΔH = 931.6 - 883.9 = 47.7 kJ/mol

NC(=O)c1ccc2cc(N)oc2c1 + [H][H] → N + Nc1cc2ccc(C=O)cc2o1
Broken: N-C in NC(=O)c1ccc2cc(N)oc2c1 406.5, H-H in [H][H] 435.4
Formed: N-H in N 448.6, C-H in Nc1cc2ccc(C=O)cc2o1 380.5
ΔH = 841.9 - 829.1 = 12.8 kJ/mol